Computed conformers (isolated molecules, atoms numbered as in the SMILES, hydrogens last, ±0.1 kcal/mol):

C#C[C@H]1[C@H](NC(=O)CF)C[C@H](S(C)(=O)=O)N1/C(=N/O)C(=O)O

conformer	shape	energy above the lowest (kcal/mol)
1	C3-C4-N5-C6 76°; C4-N5-C6-O7 2°; N5-C6-C8-F9 1°; C10-C11-S12-C13 -162°; C11-N16-C17-N18 -4°; hydrogen bond N5-H···O14 1.94 Å	0.00
2	C3-C4-N5-C6 76°; C4-N5-C6-O7 2°; N5-C6-C8-F9 3°; C10-C11-S12-C13 -165°; C11-N16-C17-N18 -3°; hydrogen bond N5-H···O15 1.94 Å	0.79
3	C3-C4-N5-C6 73°; C4-N5-C6-O7 7°; N5-C6-C8-F9 -163°; C10-C11-S12-C13 -164°; C11-N16-C17-N18 -3°; hydrogen bond N5-H···O14 1.90 Å	3.36
4	C3-C4-N5-C6 -58°; C4-N5-C6-O7 0°; N5-C6-C8-F9 -1°; C10-C11-S12-C13 -175°; C11-N16-C17-N18 -123°; hydrogen bond O22-H···O19 1.72 Å	9.10

C#C[C@H]1[C@H](NC(=O)CF)C[C@@H](S(C)(=O)=O)N1/C(=N/O)C(=O)O

conformer	shape	energy above the lowest (kcal/mol)
1	C3-C4-N5-C6 -60°; C4-N5-C6-O7 -1°; N5-C6-C8-F9 0°; C10-C11-S12-C13 168°; C11-N16-C17-N18 11°	0.00
2	C3-C4-N5-C6 -60°; C4-N5-C6-O7 -1°; N5-C6-C8-F9 0°; C10-C11-S12-C13 173°; C11-N16-C17-N18 -144°	2.17
3	C3-C4-N5-C6 166°; C4-N5-C6-O7 -4°; N5-C6-C8-F9 0°; C10-C11-S12-C13 65°; C11-N16-C17-N18 168°	2.41
4	C3-C4-N5-C6 127°; C4-N5-C6-O7 1°; N5-C6-C8-F9 -1°; C10-C11-S12-C13 166°; C11-N16-C17-N18 -158°	4.35

C#C[C@H]1[C@H](NC(=O)CF)C[C@@H](S(C)(=O)=O)N1/C(=N\O)C(=O)O

conformer	shape	energy above the lowest (kcal/mol)
1	C3-C4-N5-C6 110°; C4-N5-C6-O7 2°; N5-C6-C8-F9 3°; C10-C11-S12-C13 64°; C11-N16-C17-N18 154°; hydrogen bond N5-H···O21 2.29 Å; hydrogen bond O22-H···N18 2.11 Å	0.00
2	C3-C4-N5-C6 -59°; C4-N5-C6-O7 0°; N5-C6-C8-F9 0°; C10-C11-S12-C13 150°; C11-N16-C17-N18 4°; hydrogen bond O22-H···N18 1.87 Å	2.90
3	C3-C4-N5-C6 -60°; C4-N5-C6-O7 0°; N5-C6-C8-F9 0°; C10-C11-S12-C13 167°; C11-N16-C17-N18 -11°	5.59
4	C3-C4-N5-C6 -70°; C4-N5-C6-O7 0°; N5-C6-C8-F9 0°; C10-C11-S12-C13 68°; C11-N16-C17-N18 -1°; hydrogen bond O19-H···O15 1.85 Å; hydrogen bond O22-H···N18 1.84 Å	7.31

CN(C)CCOC=O

conformer	shape	energy above the lowest (kcal/mol)
1	C1-N2-C4-C5 71°; N2-C4-C5-O6 63°; C4-C5-O6-C7 -102°; C5-O6-C7-O8 -6°	0.00
2	C1-N2-C4-C5 -81°; N2-C4-C5-O6 179°; C4-C5-O6-C7 -85°; C5-O6-C7-O8 0°	0.75
3	C1-N2-C4-C5 -65°; N2-C4-C5-O6 -54°; C4-C5-O6-C7 -77°; C5-O6-C7-O8 -1°	0.95
4	C1-N2-C4-C5 -171°; N2-C4-C5-O6 -83°; C4-C5-O6-C7 -84°; C5-O6-C7-O8 0°	1.03
5	C1-N2-C4-C5 -68°; N2-C4-C5-O6 -173°; C4-C5-O6-C7 -176°; C5-O6-C7-O8 0°	1.03